Computed conformers (gas phase, atoms numbered as in the SMILES, hydrogens last, from a machine-learned potential, ±0.4 kJ/mol)

**C=CCC(=O)c1ccn(C(=O)N(/C=N/O)[C@H]2C[C@@H](F)[C@@H]2OC=C)c1**

| conformer | shape | relative energy (kJ/mol) |
| --- | --- | --- |
| 1 | C1-C2-C3-C4 128°; C2-C3-C4-O5 3°; C3-C4-C6-C7 -1°; C8-N9-C10-O11 24°; N9-C10-N12-C13 -159° | 0.00 |
| 2 | C1-C2-C3-C4 -113°; C2-C3-C4-O5 103°; C3-C4-C6-C7 176°; C8-N9-C10-O11 146°; N9-C10-N12-C13 -32° | 4.77 |
| 3 | C1-C2-C3-C4 114°; C2-C3-C4-O5 -107°; C3-C4-C6-C7 8°; C8-N9-C10-O11 -143°; N9-C10-N12-C13 -161° | 5.49 |
| 4 | C1-C2-C3-C4 131°; C2-C3-C4-O5 14°; C3-C4-C6-C7 -177°; C8-N9-C10-O11 -21°; N9-C10-N12-C13 -48° | 6.69 |
| 5 | C1-C2-C3-C4 -128°; C2-C3-C4-O5 -4°; C3-C4-C6-C7 179°; C8-N9-C10-O11 -152°; N9-C10-N12-C13 41° | 10.87 |

**C=CCC(=O)c1ccn(C(=O)N(/C=N\O)[C@H]2C[C@H](F)[C@H]2OC=C)c1**

| conformer | shape | relative energy (kJ/mol) |
| --- | --- | --- |
| 1 | C1-C2-C3-C4 121°; C2-C3-C4-O5 94°; C3-C4-C6-C7 -3°; C8-N9-C10-O11 25°; N9-C10-N12-C13 26° | 0.00 |
| 2 | C1-C2-C3-C4 123°; C2-C3-C4-O5 96°; C3-C4-C6-C7 -1°; C8-N9-C10-O11 23°; N9-C10-N12-C13 31° | 3.41 |
| 3 | C1-C2-C3-C4 -113°; C2-C3-C4-O5 105°; C3-C4-C6-C7 -5°; C8-N9-C10-O11 24°; N9-C10-N12-C13 38° | 7.22 |
| 4 | C1-C2-C3-C4 -128°; C2-C3-C4-O5 -4°; C3-C4-C6-C7 0°; C8-N9-C10-O11 -21°; N9-C10-N12-C13 -41° | 7.69 |
| 5 | C1-C2-C3-C4 -121°; C2-C3-C4-O5 -93°; C3-C4-C6-C7 0°; C8-N9-C10-O11 137°; N9-C10-N12-C13 -35° | 11.27 |

**C=CCC(=O)c1ccncc1C(=O)OC**

| conformer | shape | relative energy (kJ/mol) |
| --- | --- | --- |
| 1 | C1-C2-C3-C4 113°; C2-C3-C4-O5 85°; C3-C4-C6-C7 101°; C10-C11-C12-O13 180°; C11-C12-O14-C15 180° | 0.00 |
| 2 | C1-C2-C3-C4 -123°; C2-C3-C4-O5 -162°; C3-C4-C6-C7 -120°; C10-C11-C12-O13 -159°; C11-C12-O14-C15 -178° | 1.01 |
| 3 | C1-C2-C3-C4 126°; C2-C3-C4-O5 -14°; C3-C4-C6-C7 97°; C10-C11-C12-O13 -177°; C11-C12-O14-C15 179° | 1.46 |
| 4 | C1-C2-C3-C4 -133°; C2-C3-C4-O5 -31°; C3-C4-C6-C7 114°; C10-C11-C12-O13 -20°; C11-C12-O14-C15 -180° | 1.51 |
| 5 | C1-C2-C3-C4 128°; C2-C3-C4-O5 -22°; C3-C4-C6-C7 112°; C10-C11-C12-O13 -19°; C11-C12-O14-C15 -180° | 5.77 |

**C=CC[C@H](C(N)=O)c1c(C(=O)OCF)ccc(N)c1OC**

| conformer | shape | relative energy (kJ/mol) |
| --- | --- | --- |
| 1 | C1-C2-C3-C4 -117°; C2-C3-C4-C5 -175°; C3-C4-C5-N6 169°; C4-C5-N6-H28 -171°; C3-C4-C8-C9 -119°; hydrogen bond N6-H···O11 2.09 Å | 0.00 |
| 2 | C1-C2-C3-C4 130°; C2-C3-C4-C5 -80°; C3-C4-C5-N6 35°; C4-C5-N6-H28 -8°; C3-C4-C8-C9 81° | 11.26 |
| 3 | C1-C2-C3-C4 -112°; C2-C3-C4-C5 -160°; C3-C4-C5-N6 173°; C4-C5-N6-H28 170°; C3-C4-C8-C9 -86° | 11.35 |
| 4 | C1-C2-C3-C4 108°; C2-C3-C4-C5 -79°; C3-C4-C5-N6 164°; C4-C5-N6-H28 20°; C3-C4-C8-C9 -83° | 19.64 |
| 5 | C1-C2-C3-C4 129°; C2-C3-C4-C5 -71°; C3-C4-C5-N6 32°; C4-C5-N6-H28 -180°; C3-C4-C8-C9 84° | 21.69 |